## Reaction enthalpies from bond strengths (computed, gas phase, 298.15 K, bond dissociation enthalpies in kJ/mol, ±2 kJ/mol)

CC(C)c1ccnc(C2CC2)n1 + water (O) -> methanol (CO) + CCc1ccnc(C2CC2)n1; broken C-C in CC(C)c1ccnc(C2CC2)n1 325.7, O-H in water (O) 496.4; formed C-O in methanol (CO) 384.1, C-H in CCc1ccnc(C2CC2)n1 368.6; ΔH 822.1 - 752.7 = 69.4 kJ/mol

O=C(O)CC1=NNCC1 + water (O) -> OCC1=NNCC1 + formic acid (O=CO); broken C-C in O=C(O)CC1=NNCC1 318.1, O-H in water (O) 496.4; formed C-O in OCC1=NNCC1 326.2, C-H in formic acid (O=CO) 411.6; ΔH 814.5 - 737.8 = 76.7 kJ/mol